**Computed conformers (isolated molecules, atoms numbered as in the SMILES, hydrogens last, machine-learned potential, ±0.1 kcal/mol)**

CCCOC(=O)[C@@H]1C[C@@H]1C(N)=O

conformer: shape | ΔE (kcal/mol)
1: C1-C2-C3-O4 59°; C2-C3-O4-C5 82°; C3-O4-C5-O6 3°; O4-C5-C7-C8 -164°; C8-C9-C10-N11 -27°; hydrogen bond N11-H···O6 1.94 Å | 0.00
2: C1-C2-C3-O4 177°; C2-C3-O4-C5 82°; C3-O4-C5-O6 2°; O4-C5-C7-C8 -162°; C8-C9-C10-N11 -29°; hydrogen bond N11-H···O6 1.93 Å | 0.01
3: C1-C2-C3-O4 -179°; C2-C3-O4-C5 -84°; C3-O4-C5-O6 -1°; O4-C5-C7-C8 -160°; C8-C9-C10-N11 -30°; hydrogen bond N11-H···O6 1.92 Å | 0.17
4: C1-C2-C3-O4 57°; C2-C3-O4-C5 78°; C3-O4-C5-O6 6°; O4-C5-C7-C8 -168°; C8-C9-C10-N11 44° | 1.44
5: C1-C2-C3-O4 179°; C2-C3-O4-C5 82°; C3-O4-C5-O6 7°; O4-C5-C7-C8 -163°; C8-C9-C10-N11 43° | 1.79

Cc1cc(N(C)CC(F)(F)F)cc2c1O[C@@H](S)N2

1: C3-C4-N5-C6 176°; C4-N5-C7-C8 117°; N5-C7-C8-F9 59°; O15-C16-S17-H30 -76° | 0.00
2: C3-C4-N5-C6 -7°; C4-N5-C7-C8 84°; N5-C7-C8-F9 60°; O15-C16-S17-H30 62° | 0.05
3: C3-C4-N5-C6 -176°; C4-N5-C7-C8 -117°; N5-C7-C8-F9 -179°; O15-C16-S17-H30 70° | 1.88
4: C3-C4-N5-C6 8°; C4-N5-C7-C8 -86°; N5-C7-C8-F9 -59°; O15-C16-S17-H30 71° | 2.62
5: C3-C4-N5-C6 -168°; C4-N5-C7-C8 78°; N5-C7-C8-F9 65°; O15-C16-S17-H30 70° | 2.72

C=CCCNC(=O)[C@@H](N)[N+](=O)[O-]

1: C1-C2-C3-C4 -114°; C2-C3-C4-N5 61°; C3-C4-N5-C6 164°; C4-N5-C6-O7 -7°; N5-C6-C8-N9 159° | 0.00
2: C1-C2-C3-C4 -107°; C2-C3-C4-N5 59°; C3-C4-N5-C6 71°; C4-N5-C6-O7 12°; N5-C6-C8-N9 25° | 0.62
3: C1-C2-C3-C4 113°; C2-C3-C4-N5 -61°; C3-C4-N5-C6 -147°; C4-N5-C6-O7 0°; N5-C6-C8-N9 26° | 1.38
4: C1-C2-C3-C4 -117°; C2-C3-C4-N5 -177°; C3-C4-N5-C6 80°; C4-N5-C6-O7 2°; N5-C6-C8-N9 27° | 1.82
5: C1-C2-C3-C4 11°; C2-C3-C4-N5 67°; C3-C4-N5-C6 80°; C4-N5-C6-O7 6°; N5-C6-C8-N9 28° | 2.05

O=C(NCF)c1cccc(F)c1

1: O1-C2-N3-C4 9°; C2-N3-C4-F5 95°; O1-C2-C6-C7 -155° | 0.00
2: O1-C2-N3-C4 168°; C2-N3-C4-F5 98°; O1-C2-C6-C7 138° | 2.00
3: O1-C2-N3-C4 147°; C2-N3-C4-F5 -72°; O1-C2-C6-C7 -43° | 3.07

CSC1CCC1

1: C1-S2-C3-C4 -176° | 0.00
2: C1-S2-C3-C4 -56° | 0.17
3: C1-S2-C3-C4 171° | 0.49
4: C1-S2-C3-C4 52° | 1.58

CO[SiH2][SiH3]

1: C1-O2-Si3-Si4 -180° | 0.00
2: C1-O2-Si3-Si4 62° | 0.42